Reaction thermochemistry (computed, gas phase, 298.15 K, ±0.03 eV)

reaction: type; heat of reaction (eV)
- C=C(C)BCCC#N + ClCl -> C=C(C)BC(Cl)CC#N + Cl: chlorination of a saturated carbon; -1.231
- C=C(C)BCCC#N + [H][H] -> CC(C)BCCC#N: hydrogenation of the C=C bond; -1.037
- C=C(C)BCCC#N + ClCl -> C=C(C)BCC(Cl)C#N + Cl: chlorination of a saturated carbon; -1.076
- C=C(C)BCCC#N + O -> CC(C)(O)BCCC#N: addition of water to the C=C bond; -0.290
- CN(C)C(CO)C(=O)NCC=O + CO -> COC(O)CNC(=O)C(CO)N(C)C: addition of methanol to the carbonyl group; -0.591
- CN(C)C(CO)C(=O)NCC=O + C -> C=O + CCNC(=O)C(CO)N(C)C: exchange of groups with methane; 0.467
- CN(C)C(CO)C(=O)NCC=O -> C=C(C(=O)NCC=O)N(C)C + O: loss of water; 0.293
- CN(C)C(CO)C(=O)NCC=O -> CN(C)C(C=O)C(=O)NCC=O + [H][H]: loss of hydrogen from the alcohol; 0.939
- CS(=O)(=O)C1CCC(CN)CC1 + C -> CC1CCC(S(C)(=O)=O)CC1 + CN: exchange of groups with methane; 0.189
- CS(=O)(=O)C1CCC(CN)CC1 + ClCl -> CS(=O)(=O)C1CCC(CN)CC1Cl + Cl: chlorination of a saturated carbon; -1.282
- CS(=O)(=O)C1CCC(CN)CC1 + ClCl -> CS(=O)(=O)C1(Cl)CCC(CN)CC1 + Cl: chlorination of a saturated carbon; -1.246
- COC1C(=O)NC1c1ccc(C#N)cc1 + O[N+](=O)[O-] -> COC1C(=O)NC1c1ccc(C#N)c([N+](=O)[O-])c1 + O: nitration of the aromatic ring with nitric acid; -0.998
- COC1C(=O)NC1c1ccc(C#N)cc1 + ClCl -> COC1C(=O)NC1c1ccc(C#N)c(Cl)c1 + Cl: chlorination of the aromatic ring; -1.178
- COC1C(=O)NC1c1ccc(C#N)cc1 + ClCl -> COC1C(=O)NC1c1ccc(C#N)cc1Cl + Cl: chlorination of the aromatic ring; -1.212
- COC1C(=O)NC1c1ccc(C#N)cc1 + ClCl -> N#Cc1ccc(C2NC(=O)C2OCCl)cc1 + Cl: chlorination of a saturated carbon; -1.362
- CSC=C[N+](=O)[O-] + OO -> CS(=O)C=C[N+](=O)[O-] + O: oxidation of the sulfur atom with hydrogen peroxide; -2.019
- CSC=C[N+](=O)[O-] + ClCl -> O=[N+]([O-])C=CSCCl + Cl: chlorination of a saturated carbon; -1.122
- CSC=C[N+](=O)[O-] + C=CC=C -> CSC1CC=CCC1[N+](=O)[O-]: Diels-Alder reaction with 1,3-butadiene; -1.761
- CSC=C[N+](=O)[O-] + Cl -> CSC(Cl)C[N+](=O)[O-]: addition of hydrogen chloride to the C=C bond; -0.477
- C=CC1CCN(C=O)CC1 + C -> C=C + CC1CCN(C=O)CC1: exchange of groups with methane; 0.199
- C=CC1CCN(C=O)CC1 + Br -> O=CN1CCC(CCBr)CC1: addition of hydrogen bromide to the C=C bond; -0.744
- C=CC1CCN(C=O)CC1 + [H][H] -> CCC1CCN(C=O)CC1: hydrogenation of the C=C bond; -1.303
- C=CC1CCN(C=O)CC1 + Cl -> O=CN1CCC(CCCl)CC1: addition of hydrogen chloride to the C=C bond; -0.646